## Bonds broken and formed (computed, gas phase, 298.15 K, bond dissociation enthalpies in kJ/mol, ±1.8 kJ/mol)

O=C(O)CBCBr + hydrogen ([H][H]) -> CBCC(=O)O + hydrogen bromide (Br); broken C-Br in O=C(O)CBCBr 266.6, H-H in hydrogen ([H][H]) 435.4; formed C-H in CBCC(=O)O 399.0, Br-H in hydrogen bromide (Br) 364.7; ΔH 702.0 - 763.7 = -61.7 kJ/mol